# Geometry (calculated, isolated molecules, Å, at the energy minimum)

## CCC(=O)/C=C\C#N, C6H7NO

15
C6H7NO
C 0.674 0.423 0.315
C -1.490 -0.494 -0.817
C -0.406 -2.358 0.393
H -2.327 -0.197 -1.435
C 1.483 1.696 0.480
N 0.390 -2.886 1.049
H 1.811 2.074 -0.485
H 0.360 0.024 1.282
H 2.359 1.505 1.096
O -0.832 1.713 -1.011
H 1.271 -0.371 -0.139
C -0.554 0.632 -0.531
H 0.888 2.475 0.951
H -2.201 -2.462 -0.728
C -1.425 -1.775 -0.421

Rotational constants (GHz): 3.231, 1.474, 1.025

## C/N=C(/CCc1ccccc1)c1ccncc1, C15H16N2

33
C15H16N2
N 0.860 1.941 1.141
N 2.186 -3.034 1.348
H 1.685 2.175 3.034
H -3.693 -0.160 0.785
C 0.829 1.685 2.569
C 1.099 1.346 -1.162
H 1.882 2.081 -1.357
H 0.837 0.628 2.843
C 1.078 -2.752 0.656
H -0.066 2.152 2.976
C 1.491 -0.393 0.685
H 1.331 0.456 -1.748
H -3.997 -1.904 -0.944
C -2.141 0.859 -0.291
C -1.351 0.896 -1.440
C -2.485 -1.093 -2.237
C 2.948 -1.999 1.707
C 1.132 1.010 0.317
H -0.190 2.228 -2.640
C -0.257 1.916 -1.597
H 3.301 0.120 1.735
C -3.261 -1.125 -1.082
C -3.089 -0.144 -0.112
C 0.694 -1.467 0.292
H -0.213 -1.312 -0.276
H -2.003 1.618 0.468
H 0.466 -3.600 0.375
C -1.539 -0.090 -2.411
H 3.845 -2.240 2.263
H -0.472 2.796 -0.994
C 2.645 -0.676 1.410
H -2.618 -1.846 -3.001
H -0.934 -0.071 -3.310

Rotational constants (GHz): 0.685, 0.371, 0.299

## C/N=C(\CCc1ccccc1)c1ccncc1, C15H16N2

33
C15H16N2
H 3.155 -1.578 0.056
H -0.835 1.671 -2.172
C 2.336 3.147 -0.170
H 3.076 3.415 1.829
C 2.346 -1.113 -0.499
H -2.651 -1.149 -1.432
C -3.638 -2.156 0.171
H -4.616 -2.069 -0.285
H -2.363 -3.389 2.877
H 1.379 2.703 -2.038
H 3.112 3.747 -0.625
H 2.427 -0.030 -0.386
H -0.453 1.018 1.441
C -1.267 -1.764 0.117
H 1.280 2.055 2.857
C -2.387 -2.887 1.918
H -0.265 -2.529 1.850
H -0.864 -0.744 -2.409
C 1.358 2.561 -0.964
C 0.328 1.617 0.987
C -2.521 -1.636 -0.477
C -0.017 -1.244 -0.511
C 1.306 2.199 1.786
C -1.216 -2.408 1.355
N 1.083 -1.601 0.030
C -0.163 -0.315 -1.692
C 2.315 2.963 1.209
H -1.606 0.993 -0.744
H 2.471 -1.358 -1.556
C 0.346 1.786 -0.397
N -3.594 -2.774 1.350
H 0.793 -0.213 -2.203
C -0.655 1.083 -1.271

Rotational constants (GHz): 0.952, 0.273, 0.271

## O=C(O[C@](B(O)O)(C(=O)[C@H]1CN1)C(F)(F)F)c1ncn[nH]1, C8H8BF3N4O5

29
C8H8BF3N4O5
H -0.259 -2.616 -2.419
N -2.172 0.158 2.327
O -0.410 2.326 0.071
N -3.537 1.919 2.727
C -0.356 -2.994 -1.411
H -0.379 1.292 -3.107
C 2.374 0.557 0.498
H 0.058 -2.212 0.637
C -3.247 0.650 2.989
F 2.659 -0.398 1.383
O -0.255 0.773 -2.309
H -3.833 0.070 3.679
N -2.586 2.249 1.844
F 2.182 1.688 1.178
C 1.326 -1.228 -0.873
C -0.656 1.311 0.676
C -1.782 1.198 1.614
C 0.458 -2.312 -0.358
O 1.720 2.042 -2.148
F 3.450 0.730 -0.275
H -2.532 3.169 1.443
H 2.534 2.168 -1.661
B 0.869 1.130 -1.637
O 0.035 0.175 0.578
H -1.324 -3.379 -1.128
C 1.144 0.196 -0.336
N 0.785 -3.664 -0.807
O 2.157 -1.412 -1.736
H 1.580 -3.587 -1.437

Rotational constants (GHz): 0.438, 0.245, 0.210

## COc1ccc(C[C@H](CN)[Si](C)(C)C)cc1, C13H23NOSi

39
C13H23NOSi
C -0.349 -0.803 -3.361
H 1.693 2.668 2.317
C -1.331 0.065 -2.877
C 0.442 1.713 0.056
H -1.834 1.544 -1.430
C 0.186 0.857 -1.156
H -1.992 -0.165 3.678
H 1.677 -1.881 2.419
H -0.396 0.210 4.342
C -1.061 0.879 -1.793
H 2.143 -0.188 2.626
H -1.095 -2.608 1.300
C 0.902 -0.831 -2.757
O -0.710 -1.572 -4.424
H 1.020 3.068 3.733
H -0.565 3.425 1.894
H 2.028 -0.896 1.006
H -1.501 1.408 0.896
C -0.464 1.372 1.254
H -0.758 -1.645 -0.143
H 0.575 -3.181 -4.168
H 2.131 -0.029 -1.201
H 1.682 -1.484 -3.115
H -2.294 0.081 -3.367
H -1.087 2.266 3.112
H 1.144 -1.918 -5.287
H -0.873 -1.468 4.065
N 0.975 2.397 2.977
C 0.268 -2.459 -4.927
H 1.493 1.605 0.337
Si -0.223 -0.384 1.941
C -1.157 -1.605 0.871
C 1.579 -0.878 2.000
H -2.214 -1.340 0.803
C 1.153 0.002 -1.664
C -0.342 2.444 2.336
C -0.939 -0.453 3.668
H -0.199 -2.983 -5.755
H 0.293 2.767 -0.206

Rotational constants (GHz): 0.931, 0.243, 0.226

## C=C[C@H](O)/C=C/C(=O)C(=O)OC, C8H10O4

22
C8H10O4
H 1.873 3.664 3.344
C -0.321 0.805 0.848
O 0.541 -0.436 2.669
H 0.899 -0.365 3.557
C 0.105 0.855 2.279
C -0.201 -0.265 0.058
O -1.134 0.801 -1.860
H 0.210 -1.196 0.414
H 2.115 1.675 1.924
H 0.151 3.148 3.773
C -0.466 -1.472 -2.160
C -0.652 -0.182 -1.345
H -1.194 -2.268 -5.167
H -1.309 -3.355 -3.753
O -0.925 -1.346 -3.398
C -0.774 -2.523 -4.202
H -0.762 1.165 2.877
C 1.195 1.874 2.462
C 1.069 2.951 3.235
O 0.043 -2.465 -1.706
H 0.278 -2.782 -4.293
H -0.742 1.718 0.443

Rotational constants (GHz): 2.651, 0.349, 0.320